Calculated conformers (isolated molecules, atoms numbered as in the SMILES, hydrogens last, ±0.4 kJ/mol):

CC(C)(C)n1nnnc1NO:

conformer: shape, ΔE (kJ/mol)
1: C1-C2-N5-N6 31°; N8-C9-N10-O11 110°; C9-N10-O11-H22 -57°, 0.0
2: C1-C2-N5-N6 12°; N8-C9-N10-O11 8°; C9-N10-O11-H22 -21°; hydrogen bond O11-H···N8 2.07 Å, 0.5

CC(C)([C@H]1CC[C@](O)(C(F)F)[C@H](F)C1)[C@H](N)S(N)(=O)=O:

1: C1-C2-C4-C5 -75°; C6-C7-O8-H32 -71°; C6-C7-C9-F10 66°; C1-C2-C15-N16 167°; C2-C15-N16-H38 -68°; C2 on C4 equatorial; O8 on C7 axial; C9 on C7 equatorial; F13 on C12 axial, 0.0
2: C1-C2-C4-C5 -60°; C6-C7-O8-H32 -65°; C6-C7-C9-F10 70°; C1-C2-C15-N16 -63°; C2-C15-N16-H38 -71°; C2 on C4 equatorial; O8 on C7 axial; C9 on C7 equatorial; F13 on C12 axial, 6.5
3: C1-C2-C4-C5 31°; C6-C7-O8-H32 -164°; C6-C7-C9-F10 172°; C1-C2-C15-N16 -69°; C2-C15-N16-H38 173°; C2 on C4 equatorial; O8 on C7 axial; C9 on C7 equatorial; F13 on C12 axial, 9.3
4: C1-C2-C4-C5 175°; C6-C7-O8-H32 -64°; C6-C7-C9-F10 69°; C1-C2-C15-N16 57°; C2-C15-N16-H38 168°; C2 on C4 equatorial; O8 on C7 axial; C9 on C7 equatorial; F13 on C12 axial, 11.7
5: C1-C2-C4-C5 -71°; C6-C7-O8-H32 -70°; C6-C7-C9-F10 -176°; C1-C2-C15-N16 34°; C2-C15-N16-H38 -63°; C2 on C4 equatorial; O8 on C7 axial; C9 on C7 equatorial; F13 on C12 axial, 14.9

CC(C)([C@H]1CNC[C@H](F)C1)[N+](=O)[O-]:

1: C1-C2-C4-C5 -61°; C1-C2-N11-O12 3°; C2 on C4 equatorial; F9 on C8 axial, 0.0
2: C1-C2-C4-C5 70°; C1-C2-N11-O12 166°; C2 on C4 equatorial; F9 on C8 axial, 5.8
3: C1-C2-C4-C5 162°; C1-C2-N11-O12 -160°; C2 on C4 axial; F9 on C8 equatorial; hydrogen bond N6-H···O12 2.22 Å, 15.6
4: C1-C2-C4-C5 -62°; C1-C2-N11-O12 -172°; C2 on C4 axial; F9 on C8 equatorial, 20.6
5: C1-C2-C4-C5 -71°; C1-C2-N11-O12 6°, 20.6

CC(C)(/C=C/c1cnnc(CN)n1)COCc1cccnc1:

1: C1-C2-C4-C5 -13°; C4-C5-C6-C7 -179°; N9-C10-C11-N12 -141°; C10-C11-N12-H34 -59°; C1-C2-C14-O15 64°, 0.0
2: C1-C2-C4-C5 130°; C4-C5-C6-C7 -166°; N9-C10-C11-N12 -25°; C10-C11-N12-H34 42°; C1-C2-C14-O15 -173°, 1.3
3: C1-C2-C4-C5 126°; C4-C5-C6-C7 176°; N9-C10-C11-N12 -134°; C10-C11-N12-H34 -173°; C1-C2-C14-O15 65°, 5.8
4: C1-C2-C4-C5 -120°; C4-C5-C6-C7 -4°; N9-C10-C11-N12 -128°; C10-C11-N12-H34 -53°; C1-C2-C14-O15 -60°, 7.0
5: C1-C2-C4-C5 -122°; C4-C5-C6-C7 180°; N9-C10-C11-N12 -116°; C10-C11-N12-H34 -54°; C1-C2-C14-O15 -176°, 8.2